Geometry (calculated, isolated molecules, Å, at the energy minimum):

17
C8H7NO
C 1.16 -0.65 -0.57
C -0.42 -1.53 1.87
C 0.71 1.14 -1.80
O -0.22 1.09 -0.80
H -2.05 1.36 0.83
H 1.61 -1.55 -0.18
H 0.59 -1.45 2.27
C -0.78 -0.30 1.09
H -1.11 -1.67 2.70
C 0.61 2.20 -2.72
C 0.07 -0.01 -0.05
H 2.40 -0.10 -2.36
C -1.82 0.48 1.41
C 1.58 0.09 -1.70
H -2.44 0.25 2.26
H -0.45 -2.42 1.24
N 0.56 3.07 -3.49

Structure: C=C(C)c1ccc(C#N)o1